Calculated enthalpies of isomers (gas phase, 298.15 K):

C5H13N3O3S (±0.2 kcal/mol):

isomer                                   relative enthalpy (kcal/mol)
NC[C@@H]([C@@H]1CN1)[C@@H](O)S(N)(=O)=O  0.0
NC[C@@H]([C@H]1CN1)[C@H](O)S(N)(=O)=O    0.3
NC[C@@H]([C@@H](O)S(N)(=O)=O)[C@H]1CN1   2.4
NC[C@H]([C@@H](O)S(N)(=O)=O)[C@H]1CN1    1.6

C5H10N2 (±0.17 kcal/mol):

isomer       relative enthalpy (kcal/mol)
C=CC/N=C\CN  4.8
C=CC/N=C/CN  0.0

C5H10FNO2S (±0.2 kcal/mol):

isomer                 relative enthalpy (kcal/mol)
CN(/C=C/S(C)(=O)=O)CF  0.0
CN(/C=C\S(C)(=O)=O)CF  7.4

C12H18N2O4S2 (±0.3 kcal/mol):

isomer                                           relative enthalpy (kcal/mol)
CC(C)(C)[C@@]1(S(=O)(=O)c2ncccn2)O[C@H](O)CCS1   3.8
CC(C)(C)[C@@]1(S(=O)(=O)c2ncccn2)O[C@@H](O)CCS1  0.0

C10H11N5OS (±0.7 kcal/mol):

isomer                                    relative enthalpy (kcal/mol)
CN(c1cnsn1)c1cnnc2c1COCC2                 0.0
CN(C)c1ccnnc1C(=O)Cc1nncs1                9.8
C=C/C(=C/N)[C@@H]1Sc2nn(C#N)nc2C[C@@H]1O  20.4

C11H14BrN7O (±0.3 kcal/mol):

isomer                                   relative enthalpy (kcal/mol)
CN[C@@H](Cn1cc(N)cn1)c1ncnc(Br)c1/C=N/O  2.3
CN[C@@H](Cn1cc(N)cn1)c1ncnc(Br)c1/C=N\O  0.0

C8H13ClO2 (±0.2 kcal/mol):

isomer                   relative enthalpy (kcal/mol)
C=C[C@@H](CCO)O/C=C/CCl  0.5
C=C[C@@H](CCO)O/C=C\CCl  0.0

C9H8ClNO2 (±0.6 kcal/mol):

isomer                          relative enthalpy (kcal/mol)
O=[N+]([O-])C/C=C/c1cccc(Cl)c1  65.4
O=C(Cl)/C=C/[C@@H](O)c1ccncc1   10.9
N#CC(O)(O)Cc1ccc(Cl)cc1         0.0